**Conformers of Nc1ccc([C@@H]2CCN=N2)cc1, calculated (gas phase, atoms numbered as in the SMILES, hydrogens last, machine-learned potential, ±0.1 kcal/mol)**

conformer: shape, ΔE (kcal/mol)
- 1: H13-N1-C2-C3 27°; C4-C5-C6-C7 69°, 0.00
- 2: H13-N1-C2-C3 25°; C4-C5-C6-C7 79°, 0.25
- 3: H13-N1-C2-C3 -26°; C4-C5-C6-C7 -118°, 0.35